## Electron affinities of radicals (calculated, isolated molecules, 298.15 K, from a machine-learned potential, ±0.018 eV)

{"radical": "OCCC=C[S]", "anion": "OCCC=C[S-]", "electron_affinity_ev": 2.529}
{"radical": "FC(F)C=C[S]", "anion": "FC(F)C=C[S-]", "electron_affinity_ev": 2.807}